**Calculated bond strengths (isolated molecules, 298.15 K, ±2 kJ/mol)**

**CSN1CCC(CN)C1**

bond: radicals formed | bond dissociation enthalpy (kJ/mol)
N-H: CSN1CCC(C[NH])C1 + [H] | 417.4
C-H: CSN1C[CH]C(CN)C1 + [H] | 409.6
C-H: CSN1CC[C](CN)C1 + [H] | 406.3
C-H: [CH2]SN1CCC(CN)C1 + [H] | 393.1
C-H: CSN1CCC([CH]N)C1 + [H] | 386.5
C-H: CSN1[CH]CC(CN)C1 + [H] | 380.9
C-H: CSN1[CH]C(CN)CC1 + [H] | 379.9
C-N: [CH2]C1CCN(SC)C1 + [NH2] | 358.7
C-C: CSN1C[CH]CC1 + [CH2]N | 334.7
N-S: C[S] + NCC1CC[N]C1 | 247.0
C-S: [CH3] + NCC1CCN([S])C1 | 233.3

**C=CCCCOC=O**

C-H: [CH]=CCCCOC=O + [H] | 465.7
C-H: C=[C]CCCOC=O + [H] | 450.8
C-C: [CH]=C + [CH2]CCOC=O | 421.8
C-H: C=CC[CH]COC=O + [H] | 419.2
C-O: C=CCCC[O] + [CH]=O | 418.6
C-H: C=CCCCO[C]=O + [H] | 413.1
C-H: C=CCC[CH]OC=O + [H] | 412.3
C-O: [CH2]CCC=C + [O]C=O | 387.4
C-C: [CH2]CC=C + [CH2]OC=O | 377.7
C-H: C=C[CH]CCOC=O + [H] | 359.6
C-C: [CH2]C=C + [CH2]COC=O | 318.1